## Calculated bond dissociation enthalpy by substituent (gas phase, 298.15 K, machine-learned potential, ±0.017 eV)

substituent: molecule; product; bond dissociation enthalpy (eV)
acetyl: CC(=O)COC(=O)c1cccc(C#N)c1; CC(=O)[CH]OC(=O)c1cccc(C#N)c1 + [H]; 3.939
cyclopropyl: N#Cc1cccc(C(=O)OCC2CC2)c1; N#Cc1cccc(C(=O)O[CH]C2CC2)c1 + [H]; 4.167
amino: N#Cc1cccc(C(=O)OCN)c1; N#Cc1cccc(C(=O)O[CH]N)c1 + [H]; 4.201
hydroxy: N#Cc1cccc(C(=O)OCO)c1; N#Cc1cccc(C(=O)O[CH]O)c1 + [H]; 4.260
acetamido: CC(=O)NCOC(=O)c1cccc(C#N)c1; CC(=O)N[CH]OC(=O)c1cccc(C#N)c1 + [H]; 4.270

ethynyl: C#CC(CN)CN; C#C[CH]CN + [CH2]N; 3.133
amino: NCC(N)CN; [CH2]N + N[CH]CN; 3.251
hydroxy: NCC(O)CN; [CH2]N + NC[CH]O; 3.445
aminomethyl: NCC(CN)CN; [CH2]N + NC[CH]CN; 3.545
H: NCCCN; [CH2]N + [CH2]CN; 3.584

isopropenyl: C=C(C)CC(=S)SC; C=C(C)[CH]C(=S)SC + [H]; 3.481
4-methylphenyl: CSC(=S)Cc1ccc(C)cc1; CSC(=S)[CH]c1ccc(C)cc1 + [H]; 3.514
formyl: CSC(=S)CC=O; CSC(=S)[CH]C=O + [H]; 3.560
dimethylphosphino: CSC(=S)CP(C)C; CSC(=S)[CH]P(C)C + [H]; 3.751
H: CSC(C)=S; [CH2]C(=S)SC + [H]; 3.884